Vibrations of C#CCCc1cccc([N+](=O)[O-])c1, C10H9NO2, calculated (isolated molecules, harmonic)

Harmonic vibrations (cm^-1): 23, 43, 65, 119, 152, 182, 227, 294, 330, 368, 402, 433, 496, 500, 543, 596, 646, 656, 681, 700, 749, 800, 819, 840, 897, 922, 949, 963, 1004, 1015, 1019, 1043, 1108, 1119, 1182, 1190, 1240, 1249, 1320, 1343, 1363, 1375, 1387, 1478, 1482, 1497, 1521, 1591, 1633, 1670, 2177, 3047, 3055, 3091, 3109, 3189, 3207, 3213, 3238, 3463
Zero-point energy: 443 kJ/mol
Entropy at 298.15 K (vibrations below 60 cm^-1 counted as 60): 449.4 J/(mol K)
Rotational constants (GHz): 1.573, 0.456, 0.403